Relaxed molecules: calculated positions (nm); atoms in the order of the SMILES, hydrogens last

O=C1N[C@H](Br)[C@@H]1CO

Bonds of each atom but hydrogen, with their lengths:
O1: C2 0.1201
C2: O1 0.1201, N3 0.1376, C6 0.1535
N3: C2 0.1376, C4 0.1436, H9 0.1008
C4: N3 0.1436, Br5 0.1958, C6 0.1549, H10 0.1083
Br5: C4 0.1958
C6: C2 0.1535, C4 0.1549, C7 0.1517, H11 0.1089
C7: C6 0.1517, O8 0.1414, H12 0.1088, H13 0.1093
O8: C7 0.1414, H14 0.0963

Angles: O1–C2–N3 133°, O1–C2–C6 135°, N3–C2–C6 91°, C2–N3–C4 95°, N3–C4–Br5 114°, N3–C4–C6 89°, Br5–C4–C6 116°, C2–C6–C4 85°, C2–C6–C7 113°, C4–C6–C7 121°, C6–C7–O8 109°

atom  x (nm)   y (nm)   z (nm)
O1    0.1523   0.0326   0.1720
C2    0.0673   0.0621   0.0925
N3    -0.0391  0.1493   0.0961
C4    -0.0924  0.1100   -0.0313
Br5   -0.2683  0.0246   -0.0217
C6    0.0289   0.0152   -0.0485
C7    0.0109   -0.1352  -0.0572
O8    0.1373   -0.1977  -0.0472
H9    -0.0794  0.2039   0.1707
H10   -0.1050  0.1893   -0.1040
H11   0.0985   0.0492   -0.1250
H12   -0.0312  -0.1636  -0.1534
H13   -0.0571  -0.1698  0.0210
H14   0.1771   -0.1700  0.0360

C=C=CCF

Bonds of each atom but hydrogen, with their lengths:
C1: C2 0.1305, H6 0.1080, H7 0.1082
C2: C1 0.1305, C3 0.1309
C3: C2 0.1309, C4 0.1493, H8 0.1083
C4: C3 0.1493, F5 0.1390, H9 0.1090, H10 0.1088
F5: C4 0.1390

Angles: C1–C2–C3 179°, C2–C3–C4 122°, C3–C4–F5 110°

atom  x (nm)   y (nm)   z (nm)
C1    0.1516   0.1339   -0.0578
C2    0.0830   0.0318   -0.0142
C3    0.0129   -0.0694  0.0303
C4    -0.1363  -0.0668  0.0361
F5    -0.1883  -0.1681  -0.0437
H6    0.1783   0.1423   -0.1621
H7    0.1834   0.2123   0.0096
H8    0.0629   -0.1590  0.0648
H9    -0.1723  -0.0849  0.1374
H10   -0.1750  0.0281   -0.0004

CC(C)(C)CC=C=COC(F)(F)F

Bonds of each atom but hydrogen, with their lengths:
C1: C2 0.1526, H14 0.1091, H15 0.1091, H16 0.1091
C2: C1 0.1526, C3 0.1527, C4 0.1527, C5 0.1537
C3: C2 0.1527, H17 0.1091, H18 0.1090, H19 0.1091
C4: C2 0.1527, H20 0.1091, H21 0.1090, H22 0.1091
C5: C2 0.1537, C6 0.1503, H23 0.1095, H24 0.1091
C6: C5 0.1503, C7 0.1308, H25 0.1086
C7: C6 0.1308, C8 0.1305
C8: C7 0.1305, O9 0.1398, H26 0.1077
O9: C8 0.1398, C10 0.1346
C10: O9 0.1346, F11 0.1333, F12 0.1333, F13 0.1322
F11: C10 0.1333
F12: C10 0.1333
F13: C10 0.1322

Angles: C1–C2–C3 110°, C1–C2–C4 109°, C1–C2–C5 110°, C3–C2–C4 109°, C3–C2–C5 111°, C4–C2–C5 108°, C2–C5–C6 115°, C5–C6–C7 125°, C6–C7–C8 177°, C7–C8–O9 127°, C8–O9–C10 118°, O9–C10–F11 113°, O9–C10–F12 113°, O9–C10–F13 107°, F11–C10–F12 107°, F11–C10–F13 108°, F12–C10–F13 108°

atom  x (nm)   y (nm)   z (nm)
C1    -0.1180  -0.0899  0.0567
C2    -0.0784  -0.0970  -0.0905
C3    0.0030   -0.2237  -0.1159
C4    -0.2043  -0.1006  -0.1769
C5    0.0018   0.0281   -0.1299
C6    0.1317   0.0447   -0.0562
C7    0.1626   0.1485   0.0172
C8    0.1956   0.2549   0.0851
O9    0.1745   0.2773   0.2215
C10   0.1038   0.1864   0.2912
F11   0.1611   0.0661   0.2921
F12   -0.0201  0.1711   0.2444
F13   0.0961   0.2295   0.4159
H14   -0.0302  -0.0867  0.1213
H15   -0.1773  -0.1772  0.0842
H16   -0.1774  -0.0007  0.0769
H17   0.0898   -0.2297  -0.0501
H18   -0.0581  -0.3121  -0.0975
H19   0.0379   -0.2278  -0.2192
H20   -0.2643  -0.0107  -0.1622
H21   -0.1789  -0.1076  -0.2827
H22   -0.2659  -0.1869  -0.1512
H23   0.0239   0.0223   -0.2370
H24   -0.0596  0.1169   -0.1141
H25   0.2050   -0.0349  -0.0651
H26   0.2455   0.3402   0.0424

C#CCC#CC(=C)C

Bonds of each atom but hydrogen, with their lengths:
C1: C2 0.1204, H9 0.1061
C2: C1 0.1204, C3 0.1465
C3: C2 0.1465, C4 0.1464, H10 0.1092, H11 0.1091
C4: C3 0.1464, C5 0.1208
C5: C4 0.1208, C6 0.1433
C6: C5 0.1433, C7 0.1339, C8 0.1503
C7: C6 0.1339, H12 0.1080, H13 0.1080
C8: C6 0.1503, H14 0.1090, H15 0.1090, H16 0.1087

Angles: C1–C2–C3 179°, C2–C3–C4 113°, C3–C4–C5 179°, C4–C5–C6 177°, C5–C6–C7 121°, C5–C6–C8 116°, C7–C6–C8 123°

atom  x (nm)   y (nm)   z (nm)
C1    0.2263   -0.1632  -0.2828
C2    0.2222   -0.0712  -0.2053
C3    0.2184   0.0412   -0.1114
C4    0.0971   0.0429   -0.0295
C5    -0.0021  0.0464   0.0394
C6    -0.1223  0.0443   0.1174
C7    -0.1462  0.1381   0.2099
C8    -0.2178  -0.0681  0.0886
H9    0.2299   -0.2443  -0.3511
H10   0.3059   0.0365   -0.0463
H11   0.2258   0.1347   -0.1672
H12   -0.0757  0.2178   0.2283
H13   -0.2372  0.1358   0.2681
H14   -0.1693  -0.1643  0.1051
H15   -0.2495  -0.0653  -0.0156
H16   -0.3055  -0.0613  0.1524

CN(/C=C\F)CCC#N

Bonds of each atom but hydrogen, with their lengths:
C1: N2 0.1456, H10 0.1092, H11 0.1088, H12 0.1087
N2: C1 0.1456, C3 0.1382, C6 0.1448
C3: N2 0.1382, C4 0.1336, H13 0.1081
C4: C3 0.1336, F5 0.1356, H14 0.1076
F5: C4 0.1356
C6: N2 0.1448, C7 0.1538, H15 0.1089, H16 0.1086
C7: C6 0.1538, C8 0.1462, H17 0.1089, H18 0.1089
C8: C7 0.1462, N9 0.1157
N9: C8 0.1157

Angles: C1–N2–C3 115°, C1–N2–C6 117°, C3–N2–C6 119°, N2–C3–C4 131°, C3–C4–F5 124°, N2–C6–C7 115°, C6–C7–C8 113°, C7–C8–N9 179°

atom  x (nm)   y (nm)   z (nm)
C1    -0.1855  0.0227   -0.0300
N2    -0.0458  0.0406   -0.0670
C3    0.0118   0.1592   -0.0257
C4    0.1399   0.1948   -0.0125
F5    0.2442   0.1111   -0.0352
C6    0.0355   -0.0789  -0.0751
C7    0.0865   -0.1327  0.0596
C8    -0.0200  -0.1903  0.1416
N9    -0.1059  -0.2362  0.2040
H10   -0.2003  0.0045   0.0767
H11   -0.2412  0.1117   -0.0586
H12   -0.2259  -0.0619  -0.0850
H13   -0.0588  0.2381   -0.0039
H14   0.1706   0.2939   0.0159
H15   -0.0237  -0.1556  -0.1248
H16   0.1222   -0.0580  -0.1371
H17   0.1350   -0.0528  0.1155
H18   0.1610   -0.2101  0.0418

O=C(O)CBC[C@H]1CO1

Bonds of each atom but hydrogen, with their lengths:
O1: C2 0.1204
C2: O1 0.1204, O3 0.1353, C4 0.1491
O3: C2 0.1353, H10 0.0966
C4: C2 0.1491, B5 0.1574, H11 0.1092, H12 0.1092
B5: C4 0.1574, C6 0.1557, H13 0.1193
C6: B5 0.1557, C7 0.1499, H14 0.1093, H15 0.1103
C7: C6 0.1499, C8 0.1461, O9 0.1428, H16 0.1086
C8: C7 0.1461, O9 0.1432, H17 0.1083, H18 0.1082
O9: C7 0.1428, C8 0.1432

Angles: O1–C2–O3 122°, O1–C2–C4 126°, O3–C2–C4 112°, C2–C4–B5 114°, C4–B5–C6 123°, B5–C6–C7 116°, C6–C7–C8 122°, C6–C7–O9 117°, C8–C7–O9 59°, C7–C8–O9 59°, C7–O9–C8 61°

atom  x (nm)   y (nm)   z (nm)
O1    -0.1530  -0.2214  -0.1330
C2    -0.0393  -0.1873  -0.1529
O3    0.0661   -0.2668  -0.1233
C4    0.0046   -0.0548  -0.2054
B5    0.0421   0.0495   -0.0937
C6    0.0387   0.0157   0.0582
C7    0.0399   0.1329   0.1517
C8    -0.0814  0.1785   0.2191
O9    0.0189   0.1051   0.2902
H10   0.0289   -0.3480  -0.0864
H11   -0.0762  -0.0119  -0.2651
H12   0.0908   -0.0660  -0.2715
H13   0.0783   0.1569   -0.1311
H14   -0.0422  -0.0530  0.0845
H15   0.1310   -0.0428  0.0735
H16   0.1177   0.2065   0.1338
H17   -0.0913  0.2822   0.2486
H18   -0.1738  0.1246   0.2026